## Calculated heats of reaction (isolated molecules, 298.15 K, machine-learned potential, ±0.7 kcal/mol)

reaction,ΔH (kcal/mol)
CS(=O)(=O)C1NCCCC1Cl + Cl -> CS(=O)(=O)C1CCCCN1 + ClCl,27.5
CS(=O)(=O)C1CCC(Cl)CN1 + Cl -> CS(=O)(=O)C1CCCCN1 + ClCl,31.0